Geometry and vibrations, computed (isolated molecules, Å, at the energy minimum)

N[C@@H]1C[C@@H]2C[C@@H](OC(F)(F)F)CC[C@H]2C1, C10H16F3NO

Vibrational wavenumbers, cm⁻¹: 19, 40, 61, 74, 130, 186, 202, 244, 295, 312, 340, 362, 405, 440, 452, 455, 501, 511, 531, 586, 633, 649, 661, 727, 794, 838, 848, 865, 872, 886, 921, 943, 951, 983, 1003, 1023, 1059, 1070, 1075, 1107, 1118, 1132, 1144, 1174, 1176, 1192, 1219, 1231, 1251, 1268, 1272, 1288, 1315, 1331, 1334, 1338, 1350, 1366, 1375, 1385, 1389, 1398, 1411, 1414, 1430, 1478, 1486, 1490, 1495, 1501, 1656, 2992, 3000, 3014, 3030, 3034, 3036, 3037, 3039, 3082, 3087, 3089, 3095, 3100, 3101, 3488, 3573
Zero-point energy: 164.8 kcal/mol
Entropy at 298.15 K (vibrations below 60 cm^-1 counted as 60): 485.1 J/(mol K)
Rotational constants (GHz): 1.467, 0.285, 0.271

31
N[C@@H]1C[C@@H]2C[C@@H](OC(F)(F)F)CC[C@H]2C1
N 0.397 -1.133 -3.633
C 0.436 -1.662 -2.266
C -0.884 -1.303 -1.539
C -0.452 -0.548 -0.284
C -1.444 0.418 0.335
C -0.785 1.184 1.474
O -0.498 0.213 2.526
C -0.928 0.541 3.741
F -2.264 0.643 3.810
F -0.444 1.718 4.168
F -0.546 -0.394 4.594
C 0.524 1.845 1.068
C 1.500 0.863 0.418
C 0.814 0.170 -0.743
C 1.549 -0.945 -1.474
H -0.407 -1.504 -4.125
H 1.214 -1.436 -4.148
H 0.596 -2.744 -2.247
H -1.461 -0.637 -2.185
H -1.496 -2.177 -1.322
H -0.156 -1.274 0.481
H -1.768 1.143 -0.418
H -2.333 -0.090 0.711
H -1.473 1.926 1.877
H 0.966 2.320 1.943
H 0.280 2.638 0.356
H 1.816 0.117 1.153
H 2.395 1.396 0.093
H 0.518 0.925 -1.483
H 2.341 -0.589 -2.134
H 1.994 -1.625 -0.744

N[C@@H]1C[C@H]2CC[C@@H](OC(F)(F)F)CC[C@H]2C1, C11H18F3NO

Vibrational wavenumbers, cm⁻¹: 21, 48, 56, 61, 123, 149, 206, 226, 261, 266, 280, 290, 356, 361, 395, 419, 441, 443, 487, 522, 543, 626, 634, 668, 678, 716, 750, 805, 826, 868, 882, 893, 894, 935, 940, 969, 981, 1008, 1024, 1050, 1058, 1066, 1083, 1092, 1098, 1146, 1165, 1171, 1182, 1194, 1232, 1234, 1241, 1254, 1263, 1296, 1299, 1326, 1333, 1340, 1342, 1352, 1358, 1367, 1378, 1389, 1390, 1396, 1400, 1414, 1447, 1481, 1485, 1496, 1500, 1504, 1528, 1658, 2997, 3024, 3032, 3034, 3040, 3041, 3046, 3049, 3053, 3069, 3072, 3083, 3084, 3089, 3093, 3105, 3498, 3584
Zero-point energy: 183.1 kcal/mol
Entropy at 298.15 K (vibrations below 60 cm^-1 counted as 60): 508.1 J/(mol K)
Rotational constants (GHz): 1.061, 0.258, 0.254

34
N[C@@H]1C[C@H]2CC[C@@H](OC(F)(F)F)CC[C@H]2C1
N 1.851 -0.987 -2.819
C 1.993 -1.749 -1.577
C 0.619 -2.222 -1.123
C -0.075 -0.967 -0.571
C -1.096 -1.321 0.506
C -2.000 -0.157 0.928
C -1.313 1.194 0.892
O -2.282 2.167 1.380
C -2.573 3.154 0.539
F -3.440 3.968 1.118
F -1.497 3.876 0.186
F -3.118 2.717 -0.609
C -0.067 1.335 1.746
C 1.061 0.363 1.368
C 1.094 -0.032 -0.106
C 2.380 -0.802 -0.450
H 1.530 -1.589 -3.566
H 2.747 -0.614 -3.108
H 2.699 -2.582 -1.664
H 0.048 -2.699 -1.921
H 0.745 -2.957 -0.323
H -0.594 -0.474 -1.395
H -1.728 -2.129 0.133
H -0.575 -1.729 1.373
H -2.861 -0.094 0.261
H -2.390 -0.320 1.934
H -1.075 1.448 -0.140
H 0.279 2.363 1.635
H -0.349 1.207 2.792
H 2.015 0.829 1.623
H 1.002 -0.541 1.976
H 1.067 0.875 -0.712
H 2.700 -1.393 0.413
H 3.204 -0.139 -0.718

N[C@@H]1C[C@@H]2CC[C@H](S)[C@@H]2[C@@H]([C@H](/C=N/O)CC2CNCNC2)C1, C16H30N4OS

Vibrational wavenumbers, cm⁻¹: 25, 32, 38, 49, 51, 73, 99, 116, 140, 147, 164, 183, 188, 215, 243, 267, 278, 287, 294, 314, 328, 344, 360, 372, 398, 405, 427, 442, 450, 478, 494, 532, 557, 577, 592, 609, 660, 670, 689, 745, 749, 807, 812, 831, 841, 855, 861, 875, 894, 904, 916, 921, 938, 944, 948, 961, 968, 973, 1000, 1014, 1024, 1031, 1049, 1061, 1074, 1076, 1094, 1106, 1117, 1126, 1145, 1152, 1161, 1169, 1184, 1191, 1201, 1205, 1210, 1224, 1246, 1254, 1264, 1272, 1278, 1279, 1299, 1307, 1313, 1322, 1327, 1336, 1340, 1346, 1351, 1356, 1358, 1360, 1377, 1379, 1391, 1395, 1403, 1404, 1408, 1414, 1423, 1450, 1477, 1481, 1486, 1489, 1493, 1497, 1499, 1500, 1506, 1506, 1655, 1697, 2687, 3000, 3007, 3020, 3021, 3024, 3024, 3026, 3035, 3039, 3040, 3041, 3043, 3049, 3056, 3064, 3070, 3074, 3088, 3089, 3092, 3102, 3109, 3114, 3114, 3484, 3504, 3524, 3575, 3842
Zero-point energy: 291.4 kcal/mol
Entropy at 298.15 K (vibrations below 60 cm^-1 counted as 60): 644.5 J/(mol K)
Rotational constants (GHz): 0.344, 0.156, 0.146

52
N[C@@H]1C[C@@H]2CC[C@H](S)[C@@H]2[C@@H]([C@H](/C=N/O)CC2CNCNC2)C1
N 3.499 1.577 -1.312
C 2.085 1.940 -1.251
C 1.921 2.975 -0.138
C 0.481 3.100 0.335
C 0.312 4.098 1.497
C -0.651 3.417 2.470
C -0.271 1.938 2.382
S 1.218 1.689 3.410
C -0.068 1.743 0.868
C 0.775 0.551 0.421
C 0.100 -0.791 0.784
C 1.126 -1.879 0.788
N 1.437 -2.431 1.893
O 2.444 -3.392 1.699
C -1.145 -1.140 -0.058
C -0.909 -1.900 -1.371
C -0.924 -3.427 -1.173
N -2.247 -3.972 -0.887
C -3.235 -3.516 -1.852
N -3.303 -2.081 -2.088
C -1.980 -1.555 -2.412
C 1.122 0.745 -1.053
H 3.664 0.892 -2.040
H 3.789 1.155 -0.438
H 1.845 2.410 -2.208
H 2.538 2.676 0.715
H 2.306 3.938 -0.475
H -0.135 3.417 -0.511
H -0.049 5.070 1.164
H 1.276 4.257 1.983
H -1.679 3.524 2.118
H -0.601 3.811 3.484
H -1.053 1.293 2.779
H 1.304 0.359 3.279
H -1.076 1.613 0.459
H 1.710 0.578 0.989
H -0.227 -0.701 1.823
H 1.635 -2.176 -0.126
H 2.580 -3.733 2.586
H -1.683 -0.212 -0.270
H -1.817 -1.728 0.573
H 0.059 -1.618 -1.791
H -0.569 -3.901 -2.093
H -0.248 -3.732 -0.374
H -2.536 -3.721 0.049
H -2.992 -3.984 -2.809
H -4.216 -3.870 -1.542
H -3.665 -1.617 -1.263
H -1.693 -1.983 -3.377
H -2.051 -0.474 -2.545
H 1.597 -0.142 -1.475
H 0.200 0.909 -1.619

N[C@@H]1C[C@@H]2CCC[C@@H](NC(=O)c3ccncc3)[C@H]2C1, C15H21N3O

Vibrational wavenumbers, cm⁻¹: 21, 28, 47, 61, 64, 117, 142, 171, 204, 246, 249, 289, 302, 331, 370, 381, 384, 411, 426, 441, 461, 480, 510, 550, 573, 651, 669, 675, 699, 722, 770, 807, 835, 851, 858, 860, 870, 881, 894, 896, 938, 968, 975, 984, 1000, 1007, 1008, 1020, 1054, 1067, 1077, 1087, 1092, 1105, 1114, 1129, 1142, 1166, 1193, 1206, 1226, 1230, 1240, 1255, 1265, 1273, 1283, 1290, 1316, 1325, 1330, 1347, 1353, 1367, 1370, 1377, 1385, 1391, 1394, 1407, 1418, 1438, 1482, 1485, 1491, 1496, 1504, 1523, 1554, 1606, 1646, 1656, 1734, 2977, 3000, 3003, 3015, 3020, 3038, 3039, 3049, 3070, 3077, 3086, 3087, 3097, 3106, 3171, 3180, 3189, 3217, 3489, 3575, 3651
Zero-point energy: 218.9 kcal/mol
Entropy at 298.15 K (vibrations below 60 cm^-1 counted as 60): 548.1 J/(mol K)
Rotational constants (GHz): 0.661, 0.205, 0.190

40
N[C@@H]1C[C@@H]2CCC[C@@H](NC(=O)c3ccncc3)[C@H]2C1
N 2.397 -1.907 3.060
C 1.812 -1.970 1.716
C 2.780 -1.296 0.710
C 2.001 -0.122 0.114
C 2.784 1.086 -0.366
C 1.811 2.180 -0.808
C 0.800 2.528 0.288
C 0.033 1.309 0.807
N -0.874 0.817 -0.221
C -2.107 0.341 0.071
O -2.549 0.266 1.206
C -2.924 -0.097 -1.110
C -2.375 -0.542 -2.308
C -3.230 -0.940 -3.329
N -4.560 -0.915 -3.235
C -5.075 -0.493 -2.075
C -4.309 -0.087 -0.992
C 1.038 0.248 1.239
C 0.533 -1.114 1.688
H 1.799 -2.389 3.720
H 3.288 -2.387 3.074
H 1.593 -2.997 1.408
H 3.141 -1.988 -0.051
H 3.646 -0.919 1.259
H 1.398 -0.498 -0.723
H 3.404 1.457 0.457
H 3.458 0.825 -1.184
H 1.288 1.845 -1.711
H 2.353 3.082 -1.097
H 1.337 2.963 1.133
H 0.095 3.281 -0.067
H -0.596 1.592 1.650
H -0.628 0.942 -1.186
H -1.305 -0.619 -2.451
H -2.826 -1.300 -4.267
H -6.156 -0.484 -2.013
H -4.764 0.232 -0.065
H 1.630 0.678 2.055
H -0.169 -1.507 0.950
H 0.029 -1.100 2.654

N[C@@H]1C[C@@H]2CCC[C@H](NC(=O)c3ccncc3)[C@@H]2C1, C15H21N3O

Vibrational wavenumbers, cm⁻¹: 24, 26, 54, 60, 70, 115, 159, 165, 191, 239, 259, 277, 289, 326, 364, 384, 404, 412, 413, 434, 450, 467, 497, 572, 597, 624, 675, 682, 718, 723, 770, 788, 818, 855, 856, 864, 878, 892, 895, 920, 934, 959, 982, 985, 1007, 1008, 1017, 1032, 1045, 1051, 1082, 1087, 1099, 1104, 1108, 1121, 1160, 1173, 1182, 1212, 1228, 1240, 1244, 1252, 1256, 1275, 1288, 1294, 1299, 1325, 1344, 1347, 1353, 1360, 1370, 1377, 1384, 1396, 1406, 1411, 1414, 1439, 1485, 1493, 1497, 1499, 1515, 1523, 1551, 1606, 1646, 1656, 1730, 2997, 3013, 3021, 3030, 3036, 3040, 3045, 3049, 3057, 3077, 3078, 3085, 3092, 3098, 3172, 3179, 3193, 3216, 3483, 3568, 3636
Zero-point energy: 219.0 kcal/mol
Entropy at 298.15 K (vibrations below 60 cm^-1 counted as 60): 548.3 J/(mol K)
Rotational constants (GHz): 0.780, 0.181, 0.171

40
N[C@@H]1C[C@@H]2CCC[C@H](NC(=O)c3ccncc3)[C@@H]2C1
N -2.464 -2.548 1.889
C -2.087 -1.131 1.954
C -3.197 -0.246 1.347
C -2.693 0.168 -0.037
C -2.985 -0.891 -1.099
C -2.207 -0.626 -2.382
C -0.707 -0.593 -2.109
C -0.376 0.477 -1.079
N 1.057 0.481 -0.824
C 1.683 1.561 -0.299
O 1.113 2.615 -0.069
C 3.148 1.393 -0.017
C 3.734 2.228 0.927
C 5.087 2.081 1.202
N 5.876 1.187 0.599
C 5.307 0.404 -0.319
C 3.960 0.462 -0.659
C -1.186 0.328 0.209
C -0.837 -0.881 1.086
H -3.269 -2.717 2.481
H -1.715 -3.120 2.263
H -1.890 -0.812 2.982
H -4.148 -0.780 1.304
H -3.339 0.640 1.968
H -3.132 1.117 -0.356
H -4.058 -0.907 -1.301
H -2.729 -1.879 -0.708
H -2.432 -1.388 -3.129
H -2.513 0.335 -2.807
H -0.148 -0.390 -3.024
H -0.385 -1.574 -1.745
H -0.611 1.455 -1.504
H 1.539 -0.401 -0.819
H 3.133 2.975 1.425
H 5.565 2.712 1.940
H 5.961 -0.304 -0.812
H 3.578 -0.188 -1.434
H -1.028 1.236 0.798
H 0.057 -0.710 1.686
H -0.663 -1.770 0.475

N[C@@H]1C[C@@H]2CCCC[C@@H]2S1, C8H15NS

Vibrational wavenumbers, cm⁻¹: 60, 150, 178, 256, 289, 302, 333, 361, 378, 443, 453, 504, 524, 613, 638, 752, 811, 825, 867, 876, 912, 917, 943, 989, 998, 1028, 1060, 1079, 1098, 1115, 1141, 1156, 1169, 1221, 1226, 1231, 1275, 1281, 1303, 1321, 1340, 1354, 1370, 1377, 1383, 1392, 1410, 1430, 1484, 1489, 1495, 1500, 1509, 1666, 3015, 3018, 3028, 3028, 3036, 3046, 3055, 3068, 3078, 3078, 3081, 3088, 3101, 3499, 3588
Zero-point energy: 141.6 kcal/mol
Entropy at 298.15 K (vibrations below 60 cm^-1 counted as 60): 395.7 J/(mol K)
Rotational constants (GHz): 2.041, 0.853, 0.735

25
N[C@@H]1C[C@@H]2CCCC[C@@H]2S1
N -2.130 0.585 -2.605
C -1.953 0.717 -1.181
C -0.535 1.132 -0.816
C -0.313 0.768 0.645
C 1.096 1.027 1.177
C 2.128 0.027 0.668
C 1.680 -1.399 0.965
C 0.338 -1.677 0.295
C -0.734 -0.702 0.779
S -2.269 -0.831 -0.195
H -3.099 0.409 -2.833
H -1.597 -0.205 -2.947
H -2.665 1.460 -0.827
H 0.163 0.597 -1.463
H -0.401 2.198 -1.000
H -1.017 1.363 1.235
H 1.394 2.049 0.930
H 1.068 0.966 2.269
H 2.266 0.142 -0.411
H 3.095 0.231 1.131
H 1.586 -1.532 2.048
H 2.424 -2.118 0.620
H 0.004 -2.697 0.484
H 0.449 -1.583 -0.788
H -0.979 -0.927 1.819